# Calculated conformers (isolated molecules, atoms numbered as in the SMILES, hydrogens last, ±0.1 kcal/mol)

## NCC[C@H](O)[C@@H](O)CO

| conformer | shape | ΔE (kcal/mol) |
| --- | --- | --- |
| 1 | H10-N1-C2-C3 -93°; N1-C2-C3-C4 53°; C2-C3-C4-O5 26°; C3-C4-O5-H17 -165°; C3-C4-C6-O7 64°; hydrogen bond O5-H···O9 1.96 Å; hydrogen bond O7-H···N1 1.82 Å; hydrogen bond O9-H···O7 2.24 Å | 0.00 |
| 2 | H10-N1-C2-C3 -170°; N1-C2-C3-C4 64°; C2-C3-C4-O5 -67°; C3-C4-O5-H17 41°; C3-C4-C6-O7 -60°; hydrogen bond O5-H···N1 1.91 Å; hydrogen bond O9-H···O5 1.92 Å | 1.44 |
| 3 | H10-N1-C2-C3 72°; N1-C2-C3-C4 63°; C2-C3-C4-O5 -65°; C3-C4-O5-H17 42°; C3-C4-C6-O7 173°; hydrogen bond O5-H···N1 1.91 Å; hydrogen bond O7-H···O5 2.05 Å | 1.67 |
| 4 | H10-N1-C2-C3 59°; N1-C2-C3-C4 175°; C2-C3-C4-O5 -170°; C3-C4-O5-H17 -179°; C3-C4-C6-O7 69°; hydrogen bond O5-H···O9 2.03 Å; hydrogen bond O7-H···O5 2.14 Å | 3.61 |
| 5 | H10-N1-C2-C3 177°; N1-C2-C3-C4 -75°; C2-C3-C4-O5 -164°; C3-C4-O5-H17 -60°; C3-C4-C6-O7 -71°; hydrogen bond O7-H···N1 1.83 Å; hydrogen bond O9-H···O7 2.21 Å | 3.88 |

## NCC[C@H](O)[C@@H](O)c1ccc(Cl)cc1

| conformer | shape | ΔE (kcal/mol) |
| --- | --- | --- |
| 1 | H15-N1-C2-C3 -169°; N1-C2-C3-C4 64°; C2-C3-C4-O5 -65°; C3-C4-O5-H22 41°; C3-C4-C6-O7 174°; hydrogen bond O5-H···N1 1.91 Å; hydrogen bond O7-H···O5 2.07 Å | 0.00 |
| 2 | H15-N1-C2-C3 -71°; N1-C2-C3-C4 -62°; C2-C3-C4-O5 61°; C3-C4-O5-H22 -37°; C3-C4-C6-O7 176°; hydrogen bond O5-H···N1 1.91 Å; hydrogen bond O7-H···O5 2.08 Å | 0.84 |
| 3 | H15-N1-C2-C3 -79°; N1-C2-C3-C4 -63°; C2-C3-C4-O5 60°; C3-C4-O5-H22 -29°; C3-C4-C6-O7 78°; hydrogen bond O5-H···N1 1.87 Å | 3.37 |
| 4 | H15-N1-C2-C3 79°; N1-C2-C3-C4 -55°; C2-C3-C4-O5 -52°; C3-C4-O5-H22 -170°; C3-C4-C6-O7 176°; hydrogen bond O5-H···O7 2.17 Å | 3.66 |
| 5 | H15-N1-C2-C3 -74°; N1-C2-C3-C4 -65°; C2-C3-C4-O5 -67°; C3-C4-O5-H22 166°; C3-C4-C6-O7 64°; hydrogen bond O7-H···O5 2.19 Å | 4.14 |

## NCC[C@H](O)[C@H](O)c1ccco1

| conformer | shape | ΔE (kcal/mol) |
| --- | --- | --- |
| 1 | H13-N1-C2-C3 178°; N1-C2-C3-C4 71°; C2-C3-C4-O5 54°; C3-C4-O5-H20 -98°; C3-C4-C6-O7 76°; hydrogen bond O5-H···O7 2.14 Å; hydrogen bond O7-H···N1 1.79 Å | 0.00 |
| 2 | H13-N1-C2-C3 -170°; N1-C2-C3-C4 64°; C2-C3-C4-O5 -66°; C3-C4-O5-H20 40°; C3-C4-C6-O7 174°; hydrogen bond O5-H···N1 1.92 Å; hydrogen bond O7-H···O5 2.06 Å | 2.09 |
| 3 | H13-N1-C2-C3 -165°; N1-C2-C3-C4 86°; C2-C3-C4-O5 70°; C3-C4-O5-H20 -177°; C3-C4-C6-O7 -48°; hydrogen bond O7-H···N1 1.91 Å | 2.17 |
| 4 | H13-N1-C2-C3 -76°; N1-C2-C3-C4 -64°; C2-C3-C4-O5 60°; C3-C4-O5-H20 -27°; C3-C4-C6-O7 76°; hydrogen bond O5-H···N1 1.87 Å; hydrogen bond O7-H···O5 2.20 Å | 3.11 |

## NCC[C@H](O)[C@@H](O)c1ccco1

| conformer | shape | ΔE (kcal/mol) |
| --- | --- | --- |
| 1 | H13-N1-C2-C3 73°; N1-C2-C3-C4 63°; C2-C3-C4-O5 -66°; C3-C4-O5-H20 42°; C3-C4-C6-O7 174°; hydrogen bond O5-H···N1 1.91 Å; hydrogen bond O7-H···O5 2.06 Å | 0.00 |
| 2 | H13-N1-C2-C3 63°; N1-C2-C3-C4 73°; C2-C3-C4-O5 56°; C3-C4-O5-H20 -102°; C3-C4-C6-O7 79°; hydrogen bond O5-H···O7 2.11 Å; hydrogen bond O7-H···N1 1.81 Å | 0.25 |
| 3 | H13-N1-C2-C3 71°; N1-C2-C3-C4 67°; C2-C3-C4-O5 -60°; C3-C4-O5-H20 32°; C3-C4-C6-O7 71°; hydrogen bond O5-H···N1 1.89 Å; hydrogen bond O7-H···O5 2.09 Å | 0.36 |
| 4 | H13-N1-C2-C3 165°; N1-C2-C3-C4 -65°; C2-C3-C4-O5 60°; C3-C4-O5-H20 -27°; C3-C4-C6-O7 84°; hydrogen bond O5-H···N1 1.88 Å; hydrogen bond O7-H···O5 2.10 Å | 2.02 |
| 5 | H13-N1-C2-C3 -72°; N1-C2-C3-C4 -65°; C2-C3-C4-O5 -67°; C3-C4-O5-H20 168°; C3-C4-C6-O7 65°; hydrogen bond O7-H···O5 2.19 Å | 3.23 |

## Nc1ccc([C@H](O)[C@H](O)CC(=O)O)cc1

| conformer | shape | ΔE (kcal/mol) |
| --- | --- | --- |
| 1 | H16-N1-C2-C3 156°; C4-C5-C6-O7 -166°; C5-C6-O7-H21 -172°; C5-C6-C8-O9 179°; C6-C8-O9-H23 -178°; hydrogen bond O7-H···O9 2.18 Å; hydrogen bond O9-H···O12 2.01 Å | 0.00 |
| 2 | H16-N1-C2-C3 26°; C4-C5-C6-O7 -142°; C5-C6-O7-H21 45°; C5-C6-C8-O9 -63°; C6-C8-O9-H23 174°; hydrogen bond O9-H···O12 2.11 Å | 2.46 |
| 3 | H16-N1-C2-C3 27°; C4-C5-C6-O7 47°; C5-C6-O7-H21 48°; C5-C6-C8-O9 73°; C6-C8-O9-H23 46°; hydrogen bond O9-H···O7 2.11 Å | 2.55 |
| 4 | H16-N1-C2-C3 157°; C4-C5-C6-O7 -164°; C5-C6-O7-H21 -175°; C5-C6-C8-O9 -177°; C6-C8-O9-H23 -169°; hydrogen bond O7-H···O9 2.24 Å | 2.93 |
| 5 | H16-N1-C2-C3 25°; C4-C5-C6-O7 -158°; C5-C6-O7-H21 62°; C5-C6-C8-O9 -180°; C6-C8-O9-H23 -45°; hydrogen bond O9-H···O7 2.17 Å | 3.55 |

## Nc1ccc([C@H](O)[C@@H](O)CC(=O)O)cc1

| conformer | shape | ΔE (kcal/mol) |
| --- | --- | --- |
| 1 | H16-N1-C2-C3 27°; C4-C5-C6-O7 -135°; C5-C6-O7-H21 -166°; C5-C6-C8-O9 176°; C6-C8-O9-H23 -173°; hydrogen bond O7-H···O9 2.14 Å; hydrogen bond O9-H···O12 2.08 Å | 0.00 |
| 2 | H16-N1-C2-C3 25°; C4-C5-C6-O7 -157°; C5-C6-O7-H21 56°; C5-C6-C8-O9 -69°; C6-C8-O9-H23 89°; hydrogen bond O9-H···O12 1.91 Å | 2.30 |
| 3 | H16-N1-C2-C3 -25°; C4-C5-C6-O7 48°; C5-C6-O7-H21 55°; C5-C6-C8-O9 176°; C6-C8-O9-H23 -50°; hydrogen bond O9-H···O7 2.15 Å; hydrogen bond O13-H···O9 1.80 Å | 2.46 |
| 4 | H16-N1-C2-C3 157°; C4-C5-C6-O7 42°; C5-C6-O7-H21 -160°; C5-C6-C8-O9 169°; C6-C8-O9-H23 82°; hydrogen bond O7-H···O9 2.12 Å | 2.58 |
| 5 | H16-N1-C2-C3 24°; C4-C5-C6-O7 -137°; C5-C6-O7-H21 54°; C5-C6-C8-O9 174°; C6-C8-O9-H23 -44°; hydrogen bond O9-H···O7 2.11 Å | 2.76 |